**Proton affinities, computed (gas phase, 298.15 K, ±0.02 eV)**

C=Cc1ccc(C(=O)OC)o1:

ion formed	atom	proton affinity (eV)
C=Cc1ccc(C(=[OH+])OC)o1	O	9.004
C=Cc1ccc(C(=O)[OH+]C)o1	O	8.028

C=Cc1ccc(N(C)C)o1:

ion formed	atom	proton affinity (eV)
C=Cc1ccc([NH+](C)C)o1	N	9.429

C=Cc1ccc(O)o1:

ion formed	atom	proton affinity (eV)
C=Cc1ccc([OH2+])o1	O	7.286

CC(=O)Nc1ccc(Br)o1:

ion formed	atom	proton affinity (eV)
CC(=[OH+])Nc1ccc(Br)o1	O	9.061

CC(=O)Nc1ccc(C(C)C)o1:

ion formed	atom	proton affinity (eV)
CC(=[OH+])Nc1ccc(C(C)C)o1	O	9.315